Conformers, calculated (isolated molecules, atoms numbered as in the SMILES, hydrogens last, ±0.4 kJ/mol)

COC/C=C/C=N/CCl

conformer: shape | ΔE (kJ/mol)
1: C1-O2-C3-C4 -179°; O2-C3-C4-C5 0°; C4-C5-C6-N7 -179°; C6-N7-C8-Cl9 -113° | 0.00
2: C1-O2-C3-C4 -71°; O2-C3-C4-C5 125°; C4-C5-C6-N7 -179°; C6-N7-C8-Cl9 114° | 1.40
3: C1-O2-C3-C4 -71°; O2-C3-C4-C5 127°; C4-C5-C6-N7 -180°; C6-N7-C8-Cl9 -112° | 1.59
4: C1-O2-C3-C4 178°; O2-C3-C4-C5 131°; C4-C5-C6-N7 -179°; C6-N7-C8-Cl9 -113° | 1.80
5: C1-O2-C3-C4 180°; O2-C3-C4-C5 0°; C4-C5-C6-N7 -180°; C6-N7-C8-Cl9 -180° | 9.45

19
COC/C=C/C=N/CCl conformer 1, 0.00 kJ/mol
C 0.027 -0.019 -3.745
O 0.125 -0.074 -2.341
C -1.105 0.206 -1.728
C -0.970 0.164 -0.246
C 0.167 -0.094 0.408
C 0.209 -0.097 1.860
N 1.290 -0.329 2.499
C 1.180 -0.301 3.930
Cl 2.105 1.084 4.578
H 1.009 -0.249 -4.145
H -0.275 0.977 -4.081
H -0.695 -0.750 -4.120
H -1.468 1.198 -2.032
H -1.867 -0.520 -2.048
H -1.877 0.369 0.313
H 1.085 -0.298 -0.123
H -0.732 0.113 2.383
H 1.635 -1.192 4.350
H 0.156 -0.186 4.290

19
COC/C=C/C=N/CCl conformer 2, 1.40 kJ/mol
C 0.268 -2.146 -2.358
O -0.524 -1.107 -2.896
C -0.172 0.158 -2.373
C -0.577 0.313 -0.940
C 0.264 0.654 0.043
C -0.177 0.808 1.419
N 0.639 1.146 2.341
C 0.078 1.271 3.656
Cl 0.767 0.015 4.723
H 1.329 -1.968 -2.556
H 0.126 -2.247 -1.279
H -0.040 -3.064 -2.848
H -0.698 0.886 -2.989
H 0.905 0.331 -2.477
H -1.623 0.128 -0.715
H 1.314 0.832 -0.151
H -1.237 0.620 1.627
H 0.363 2.225 4.086
H -1.006 1.144 3.686

19
COC/C=C/C=N/CCl conformer 3, 1.59 kJ/mol
C -0.073 -3.118 -0.941
O -1.358 -2.590 -1.195
C -1.317 -1.218 -1.529
C -0.970 -0.354 -0.358
C 0.021 0.545 -0.356
C 0.294 1.390 0.794
N 1.239 2.248 0.775
C 1.402 3.020 1.975
Cl 0.975 4.724 1.649
H -0.199 -4.180 -0.756
H 0.393 -2.652 -0.070
H 0.583 -2.977 -1.806
H -0.607 -1.042 -2.346
H -2.317 -0.973 -1.886
H -1.584 -0.481 0.528
H 0.655 0.688 -1.223
H -0.349 1.258 1.672
H 2.446 3.019 2.272
H 0.767 2.693 2.800

19
COC/C=C/C=N/CCl conformer 4, 1.80 kJ/mol
C -0.235 1.912 3.551
O -0.634 1.432 2.287
C 0.212 0.395 1.843
C -0.292 -0.092 0.529
C 0.477 -0.265 -0.550
C -0.064 -0.770 -1.801
N 0.678 -0.943 -2.825
C 0.008 -1.423 -4.001
Cl 0.568 -3.077 -4.381
H -0.934 2.693 3.835
H 0.776 2.328 3.514
H -0.259 1.115 4.301
H 1.246 0.749 1.750
H 0.205 -0.425 2.574
H -1.352 -0.321 0.483
H 1.535 -0.034 -0.536
H -1.138 -0.987 -1.823
H 0.280 -0.808 -4.852
H -1.077 -1.480 -3.897

COC/C=C/C=N\CCl

1: C1-O2-C3-C4 180°; O2-C3-C4-C5 2°; C4-C5-C6-N7 179°; C6-N7-C8-Cl9 76° | 0.00
2: C1-O2-C3-C4 81°; O2-C3-C4-C5 8°; C4-C5-C6-N7 178°; C6-N7-C8-Cl9 -73° | 0.92
3: C1-O2-C3-C4 71°; O2-C3-C4-C5 -125°; C4-C5-C6-N7 179°; C6-N7-C8-Cl9 73° | 2.70
4: C1-O2-C3-C4 177°; O2-C3-C4-C5 130°; C4-C5-C6-N7 179°; C6-N7-C8-Cl9 73° | 3.39
5: C1-O2-C3-C4 180°; O2-C3-C4-C5 0°; C4-C5-C6-N7 -180°; C6-N7-C8-Cl9 180° | 3.60

19
COC/C=C/C=N\CCl conformer 1, 0.00 kJ/mol
C 3.005 0.201 1.243
O 1.695 0.120 0.728
C 0.818 -0.478 1.643
C -0.556 -0.547 1.076
C -0.895 -0.131 -0.150
C -2.278 -0.246 -0.599
N -2.791 0.116 -1.713
C -1.930 0.765 -2.671
Cl -0.840 -0.404 -3.489
H 3.620 0.674 0.484
H 3.032 0.802 2.157
H 3.404 -0.793 1.464
H 0.796 0.091 2.583
H 1.159 -1.491 1.897
H -1.313 -0.974 1.726
H -0.137 0.274 -0.804
H -2.964 -0.705 0.111
H -2.535 1.199 -3.458
H -1.290 1.525 -2.227

19
COC/C=C/C=N\CCl conformer 2, 0.92 kJ/mol
C 2.382 -0.850 -0.205
O 2.066 0.391 -0.809
C 1.172 0.248 -1.883
C -0.262 0.127 -1.465
C -0.695 0.303 -0.212
C -2.109 0.158 0.114
N -2.675 0.251 1.258
C -1.850 0.583 2.392
Cl -0.806 -0.793 2.897
H 3.047 -0.638 0.627
H 2.891 -1.505 -0.917
H 1.490 -1.356 0.171
H 1.446 -0.619 -2.499
H 1.288 1.133 -2.512
H -0.973 -0.115 -2.249
H 0.018 0.535 0.567
H -2.766 -0.068 -0.724
H -1.184 1.424 2.205
H -2.482 0.791 3.246

19
COC/C=C/C=N\CCl conformer 3, 2.70 kJ/mol
C 0.534 -0.672 -2.822
O 1.371 0.436 -2.556
C 0.908 1.204 -1.465
C 1.085 0.491 -0.161
C 0.097 0.262 0.714
C 0.361 -0.441 1.966
N -0.455 -0.731 2.908
C -1.820 -0.286 2.784
Cl -2.733 -1.224 1.552
H 0.951 -1.182 -3.685
H 0.496 -1.364 -1.977
H -0.484 -0.344 -3.051
H -0.144 1.477 -1.604
H 1.504 2.116 -1.472
H 2.088 0.137 0.057
H -0.910 0.584 0.484
H 1.389 -0.767 2.110
H -2.338 -0.458 3.719
H -1.902 0.762 2.499

19
COC/C=C/C=N\CCl conformer 4, 3.39 kJ/mol
C 0.974 1.023 3.488
O 0.780 1.288 2.117
C -0.142 0.386 1.546
C -0.361 0.772 0.124
C -0.281 -0.080 -0.904
C -0.550 0.376 -2.264
N -0.507 -0.289 -3.356
C -0.111 -1.674 -3.292
Cl -1.389 -2.715 -2.575
H 1.701 1.741 3.855
H 0.040 1.134 4.047
H 1.357 0.010 3.643
H -1.094 0.435 2.092
H 0.227 -0.643 1.614
H -0.616 1.811 -0.055
H -0.028 -1.118 -0.729
H -0.824 1.425 -2.357
H 0.788 -1.833 -2.698
H 0.036 -2.050 -4.296

COC/C=C/C=N\CF

1: C1-O2-C3-C4 179°; O2-C3-C4-C5 0°; C4-C5-C6-N7 179°; C6-N7-C8-F9 0° | 0.00
2: C1-O2-C3-C4 -180°; O2-C3-C4-C5 0°; C4-C5-C6-N7 180°; C6-N7-C8-F9 -180° | 0.55
3: C1-O2-C3-C4 -84°; O2-C3-C4-C5 -8°; C4-C5-C6-N7 179°; C6-N7-C8-F9 -179° | 4.56
4: C1-O2-C3-C4 -70°; O2-C3-C4-C5 126°; C4-C5-C6-N7 180°; C6-N7-C8-F9 -180° | 5.58
5: C1-O2-C3-C4 176°; O2-C3-C4-C5 127°; C4-C5-C6-N7 179°; C6-N7-C8-F9 179° | 5.90

19
COC/C=C/C=N\CF conformer 1, 0.00 kJ/mol
C -1.379 -1.998 -2.315
O -0.787 -1.174 -1.338
C 0.529 -0.833 -1.680
C 1.126 0.052 -0.642
C 0.491 0.471 0.458
C 1.205 1.341 1.395
N 0.841 1.885 2.488
C -0.425 1.771 3.103
F -1.384 0.993 2.455
H -0.819 -2.929 -2.440
H -2.384 -2.228 -1.974
H -1.434 -1.488 -3.281
H 0.553 -0.323 -2.654
H 1.144 -1.739 -1.785
H 2.152 0.359 -0.823
H -0.525 0.174 0.648
H 2.231 1.562 1.098
H -0.287 1.334 4.091
H -0.849 2.770 3.197

19
COC/C=C/C=N\CF conformer 2, 0.55 kJ/mol
C 2.550 -1.863 -0.863
O 1.443 -1.063 -0.512
C 0.713 -0.669 -1.643
C -0.444 0.179 -1.245
C -0.742 0.517 0.014
C -1.902 1.356 0.306
N -2.307 1.756 1.447
C -1.572 1.365 2.609
F -2.188 1.897 3.717
H 3.058 -2.130 0.058
H 3.240 -1.317 -1.512
H 2.230 -2.775 -1.376
H 0.350 -1.549 -2.192
H 1.355 -0.108 -2.338
H -1.073 0.531 -2.057
H -0.112 0.163 0.818
H -2.486 1.674 -0.555
H -0.552 1.755 2.590
H -1.561 0.281 2.736

19
COC/C=C/C=N\CF conformer 3, 4.56 kJ/mol
C -2.213 -0.825 -1.162
O -2.248 0.177 -0.165
C -1.650 1.375 -0.592
C -0.162 1.399 -0.421
C 0.542 0.462 0.224
C 1.992 0.572 0.364
N 2.781 -0.236 0.959
C 2.231 -1.400 1.577
F 3.252 -2.108 2.167
H -1.192 -1.031 -1.493
H -2.635 -1.725 -0.724
H -2.812 -0.530 -2.027
H -2.089 2.179 0.002
H -1.902 1.579 -1.640
H 0.354 2.258 -0.839
H 0.021 -0.385 0.652
H 2.448 1.447 -0.093
H 1.520 -1.144 2.365
H 1.762 -2.062 0.845

19
COC/C=C/C=N\CF conformer 4, 5.58 kJ/mol
C -1.847 -1.348 -1.920
O -2.149 0.027 -2.035
C -1.081 0.847 -1.607
C -0.884 0.794 -0.124
C 0.275 0.494 0.474
C 0.396 0.478 1.932
N 1.432 0.211 2.627
C 2.649 -0.117 1.955
F 3.616 -0.368 2.899
H -1.678 -1.641 -0.881
H -2.701 -1.892 -2.312
H -0.958 -1.601 -2.506
H -0.153 0.570 -2.120
H -1.350 1.860 -1.908
H -1.757 1.015 0.483
H 1.144 0.260 -0.131
H -0.510 0.723 2.482
H 2.547 -1.022 1.352
H 3.008 0.711 1.340